Geometry, computed (isolated molecules, Å, at the energy minimum)

CC(=O)N[C@H]([C@H](/C=N/O)c1ncco1)[Si](C)(C)C, C11H19N3O3Si:

37
C11H19N3O3Si
H -0.431 0.118 -1.550
H 3.709 -0.136 -1.143
C 2.625 -0.260 -1.199
N -2.866 0.620 0.580
H -1.958 -3.723 -0.392
C 2.495 1.580 1.193
C -0.166 2.089 -0.824
N -0.654 -1.250 0.889
H 2.258 2.412 0.528
C 2.461 -1.412 1.671
H -5.008 0.769 0.841
H 3.541 -1.352 1.816
N 0.433 2.415 -1.898
H -0.315 2.812 -0.023
H -1.913 -3.405 1.353
H 2.060 1.794 2.171
C -4.181 1.042 -1.169
H 2.224 -2.399 1.277
H -4.938 1.234 -1.905
H 2.241 0.500 -1.880
C -1.305 -3.548 0.462
H 3.580 1.561 1.313
C -0.671 0.687 -0.650
O 0.453 -2.410 -0.696
H 1.989 -1.306 2.650
H -0.227 0.663 1.442
C -4.179 0.813 0.159
H 2.402 -1.242 -1.608
C -0.017 0.022 0.580
O -2.888 1.000 -1.607
C -0.424 -2.364 0.156
H 1.278 3.871 -2.692
O 0.838 3.754 -1.846
H -1.516 -1.199 1.406
H -0.676 -4.426 0.585
Si 1.906 -0.065 0.507
C -2.159 0.742 -0.498

Rotational constants (GHz): 0.434, 0.345, 0.228

CC(=O)N[C@H]([C@@H](/C=N/O)c1ncco1)[Si](C)(C)C, C11H19N3O3Si:

37
C11H19N3O3Si
H -4.016 -2.794 0.315
C -0.263 -0.317 -0.187
H 1.862 -0.039 -2.643
H -1.087 -1.683 4.681
C -0.513 2.663 -0.854
H 4.647 1.867 0.792
H -1.260 1.168 -3.754
N -1.660 -0.594 0.097
C 1.917 0.312 0.904
C 3.932 -0.144 0.303
H 0.759 -2.042 1.973
H -3.475 -2.217 1.890
H 0.049 0.939 1.560
Si -0.120 0.984 -1.573
H -2.383 0.587 -2.522
C 0.299 -1.072 2.138
H -0.506 3.426 -1.634
H 0.146 -1.257 -0.568
O -0.551 -1.993 3.948
H -1.500 2.685 -0.388
N -0.450 -0.850 3.142
H -4.089 -1.058 0.698
H 1.628 1.623 -3.180
H -2.249 0.163 0.398
C 0.474 0.030 1.135
C -2.104 -1.865 0.320
N 2.557 1.415 1.115
O 2.683 -0.690 0.407
C 3.864 1.133 0.730
C 1.594 0.965 -2.309
H 4.710 -0.778 -0.076
H 2.356 1.305 -1.608
C -3.519 -1.976 0.828
H -1.198 -0.513 -3.220
C -1.358 0.514 -2.886
H 0.226 2.946 -0.102
O -1.403 -2.842 0.129

Rotational constants (GHz): 0.440, 0.340, 0.231

CC(=O)N[C@H]([C@@H](/C=N\O)c1ncco1)[Si](C)(C)C, C11H19N3O3Si:

37
C11H19N3O3Si
O 0.976 -2.896 -0.968
C -1.444 1.854 3.438
N -0.109 -0.976 -1.460
C -1.367 0.266 0.221
C -2.542 -0.640 -0.031
C 1.154 2.329 -0.533
C 1.944 0.708 1.959
H 2.716 -0.174 -1.869
C -1.335 0.551 3.770
Si 1.518 0.626 0.143
H -0.389 -1.911 -3.792
H -1.273 0.004 4.690
H -0.490 -3.565 -3.155
H 2.090 -0.294 2.366
O -2.784 0.207 -2.072
H 2.876 1.260 2.099
H -1.500 2.712 4.082
H 0.054 -1.335 0.555
O -1.298 -0.177 2.614
H 0.379 2.829 0.050
H 2.051 2.950 -0.503
H 3.843 0.381 -0.630
C 0.116 -2.662 -3.188
C 2.916 -0.169 -0.797
H -3.441 0.102 -2.764
H -2.843 -1.342 0.737
C -0.039 -0.461 -0.097
H -0.708 -0.507 -2.119
H 3.061 -1.202 -0.481
C -1.388 0.751 1.628
C 0.370 -2.206 -1.773
H 1.068 -2.916 -3.647
H -1.463 1.150 -0.408
H 0.823 2.281 -1.572
N -3.241 -0.704 -1.095
H 1.175 1.208 2.550
N -1.478 1.968 2.052

Rotational constants (GHz): 0.479, 0.326, 0.248

CC(=O)N[C@H](C(N)=O)N(C)c1ncc(Br)s1, C8H11BrN4O2S:

27
C8H11BrN4O2S
H 1.378 -3.851 -1.836
H 0.820 -0.110 2.582
H -1.453 -1.804 -1.255
O 1.620 1.980 -1.025
N 0.132 -0.364 0.626
N -2.241 -1.226 -0.996
H -0.464 0.981 2.075
N -0.476 1.797 -0.205
N 0.602 -2.110 -0.886
C 1.327 -3.282 -0.922
H 0.790 4.238 0.654
C 1.918 -3.640 0.242
C -0.110 -0.043 2.017
C 0.623 2.517 -0.586
Br 2.926 -5.165 0.593
H -0.502 4.367 -0.542
H -3.176 -1.590 -0.996
O -2.901 0.759 -0.102
C -2.028 0.004 -0.499
S 1.598 -2.470 1.478
H 1.202 4.506 -1.041
H -1.353 2.243 0.013
C 0.682 -1.558 0.301
H -0.031 0.128 -1.355
C 0.511 4.005 -0.373
C -0.543 0.393 -0.431
H -0.852 -0.707 2.467

Rotational constants (GHz): 0.786, 0.160, 0.148

CC(=O)NC(C)(C)N(C(N)=O)C(=O)c1nsnc1OC(F)(F)F, C10H12F3N5O4S:

35
C10H12F3N5O4S
H -2.301 0.889 1.557
C 1.742 2.546 -1.055
H -3.375 -0.343 0.878
H -0.679 -2.376 2.252
O 1.219 1.059 2.183
H -0.227 -2.965 -2.618
N 1.586 -1.178 1.974
C -2.424 0.171 0.748
C -1.352 -1.532 2.180
C -0.789 -3.495 -1.848
F 1.432 4.810 -2.667
C 0.235 0.496 -0.561
H 2.291 -1.176 2.687
S 3.891 1.579 -0.986
H -0.401 -4.505 -1.773
N -1.483 -1.823 -0.244
C -0.571 -2.790 -0.537
H -2.373 -1.884 2.312
O 0.370 -3.066 0.195
H -2.023 -1.491 -1.026
H 1.391 -1.995 1.410
O 0.666 3.368 -1.148
N 0.009 -0.146 0.617
N 2.981 2.911 -1.231
C 0.867 4.678 -1.478
H -1.130 -0.819 2.972
F -0.326 5.238 -1.509
O -0.548 0.519 -1.497
C 1.562 1.173 -0.715
H -2.424 0.702 -0.199
C 0.995 -0.016 1.676
F 1.611 5.309 -0.585
H -1.837 -3.517 -2.136
C -1.289 -0.848 0.818
N 2.701 0.518 -0.647

Rotational constants (GHz): 0.410, 0.153, 0.141